Calculated positions (Å) and forces (eV/Å, ±0.009), distorted molecules. Atoms in the order of the SMILES, hydrogens last

# C[C@H](O)/C=C\C#N

Energy above the relaxed shape: 1.084 eV

14
positions, forces
C 1.328 1.054 0.478 3.540 1.554 -2.569
C -0.013 0.534 0.433 -1.555 -2.643 1.715
O -0.542 0.722 1.796 -0.201 -0.451 -0.948
C -0.018 -0.984 0.085 3.207 3.647 6.206
C -0.614 -1.592 -0.820 -3.499 -0.233 -6.468
C -1.331 -0.764 -1.845 -3.323 1.435 -3.359
N -2.029 -0.200 -2.680 3.616 -2.674 4.172
H 1.371 2.132 0.686 -0.329 -0.329 0.217
H 1.969 0.555 1.197 -0.039 -0.187 0.045
H 1.865 1.006 -0.591 -1.206 -0.269 2.197
H -0.624 1.038 -0.249 -0.957 0.888 -1.091
H -1.472 0.437 1.833 0.648 0.164 -0.231
H 0.514 -1.579 0.818 0.249 0.070 0.072
H -0.501 -2.610 -1.071 -0.152 -0.974 0.040

# Nc1ccc(CC(O)=C=O)cc1

Energy above the relaxed shape: 4.248 eV

21
positions, forces
N 2.595 1.017 -2.615 -3.561 -0.099 3.147
C 1.755 0.610 -1.421 -1.292 0.250 -0.355
C 1.397 -0.701 -1.154 -2.071 -0.336 2.907
C 0.499 -1.172 -0.109 0.520 11.180 0.035
C -0.095 0.044 0.800 5.981 -2.448 -8.796
C -1.005 -0.268 1.714 -4.408 -4.033 7.687
C -2.373 -0.744 1.215 0.176 0.695 -0.123
O -3.068 0.242 0.476 -0.969 -1.153 1.940
C -2.936 -1.952 1.350 2.063 4.368 -0.590
O -3.529 -2.904 1.510 -1.691 -3.284 0.529
C 0.266 1.340 0.352 -8.449 -2.158 9.736
C 1.054 1.534 -0.567 9.372 5.721 -9.470
H 3.066 1.807 -2.257 1.012 0.996 -0.133
H 3.212 0.281 -2.776 1.375 -1.224 -0.397
H 1.869 -1.513 -1.517 1.819 -2.277 -2.187
H 0.441 -2.095 0.209 -0.455 -4.673 1.231
H -1.147 0.531 2.484 -0.184 -0.363 -0.624
H -0.605 -1.194 2.382 -0.790 1.835 -1.227
H -2.549 0.366 -0.280 1.030 0.451 -1.909
H -0.318 2.140 0.989 1.649 -1.093 -1.510
H 1.436 2.664 -0.730 -1.128 -2.354 0.112

# CC(C)(C)/C=C\C=C/N

Energy above the relaxed shape: 2.337 eV

24
positions, forces
C 1.405 -2.176 -1.157 0.119 -0.058 0.096
C 0.888 -1.053 -0.257 0.659 -0.940 -0.309
C 0.198 -1.692 0.952 0.065 -0.038 -0.072
C 2.085 -0.215 0.203 -0.006 -0.050 -0.042
C -0.081 -0.213 -1.066 4.284 -5.413 -0.842
C -0.644 0.700 -0.439 -7.648 6.256 -6.486
C -0.898 1.460 0.635 1.288 0.597 4.592
C -1.783 2.424 0.958 -0.424 0.095 -0.703
N -2.734 2.987 0.118 0.073 -0.143 0.235
H 2.117 -2.805 -0.619 0.013 -0.039 -0.028
H 1.909 -1.768 -2.035 0.004 0.000 -0.005
H 0.584 -2.807 -1.498 -0.017 -0.017 -0.008
H 0.902 -2.334 1.484 -0.009 -0.001 0.024
H -0.178 -0.948 1.650 -0.011 0.028 0.039
H -0.646 -2.303 0.631 -0.011 -0.006 -0.004
H 2.610 0.206 -0.655 -0.003 -0.003 0.006
H 2.786 -0.839 0.762 0.019 0.014 0.009
H 1.780 0.611 0.843 -0.001 0.017 0.030
H -0.178 -0.501 -2.108 -0.289 0.436 0.213
H -1.448 1.277 -1.445 1.711 -1.211 2.390
H -0.203 1.168 1.405 -0.062 0.555 1.022
H -1.750 2.867 1.944 0.113 -0.074 -0.082
H -3.520 3.399 0.588 0.033 0.036 0.018
H -3.015 2.424 -0.666 0.099 -0.040 -0.092

# COc1ccc(-c2ncccc2C(N)=O)cc1

Energy above the relaxed shape: 7.832 eV

29
positions, forces
C -1.600 -2.747 -3.666 -4.877 6.213 -4.038
O -2.414 -1.735 -2.827 2.805 -1.328 0.093
C -1.621 -1.271 -1.771 -5.439 1.492 -0.008
C -0.323 -1.500 -1.607 1.989 2.032 5.855
C 0.290 -0.944 -0.317 -10.503 3.740 -3.853
C -0.497 0.117 0.421 -2.857 -6.650 -8.632
C 0.046 0.689 1.433 4.855 3.363 9.067
N -0.706 0.681 2.595 1.985 1.466 1.800
C -0.096 1.126 3.777 5.757 0.156 -6.371
C 1.328 1.571 3.915 -3.217 -1.657 -5.896
C 2.064 1.573 2.619 -1.883 -0.658 4.714
C 1.425 1.086 1.463 0.254 1.035 1.540
C 2.327 1.242 0.352 4.368 0.758 -5.080
N 1.951 1.830 -0.890 -13.037 2.028 15.460
O 3.563 1.020 0.387 -2.095 -0.365 1.263
C -1.905 0.376 0.165 5.814 -11.381 -7.675
C -2.470 -0.448 -0.879 2.161 2.765 0.888
H -1.369 -3.484 -3.069 1.269 -4.044 2.663
H -0.769 -2.165 -4.107 -0.344 -0.734 0.189
H -2.458 -2.930 -4.471 2.363 -0.267 1.594
H 0.169 -2.272 -2.047 1.495 -1.665 -1.559
H 1.180 -1.140 -0.070 6.754 -1.569 1.941
H -0.647 1.286 4.544 -3.997 0.398 4.812
H 1.685 2.124 4.718 0.540 0.366 1.546
H 3.091 1.887 2.859 -0.316 -0.137 -1.674
H 0.828 1.907 -0.887 3.687 -0.113 -0.976
H 2.373 1.702 -1.592 7.582 -2.510 -12.258
H -2.176 1.111 0.615 -4.593 8.167 5.058
H -3.408 -0.039 -1.209 -0.521 -0.902 -0.462